Acidities of O=C(O)N1CCC(Cc2ccccc2)CC1=O (computed, isolated molecules, 298.15 K, machine-learned potential, ±3 kJ/mol):

ion formed: atom; deprotonation enthalpy (kJ/mol)
O=C([O-])N1CCC(Cc2ccccc2)CC1=O: O; 1442
O=C(O)N1CCC(Cc2ccccc2)[CH-]C1=O: C; 1442